# Calculated electron affinities of radicals (gas phase, 298.15 K, ±3 kJ/mol)

radical: anion | electron affinity (kJ/mol)
CN1CSC2(S(=O)(=O)c3cccc4c3CCN4)C([NH])CCCOC12: CN1CSC2(S(=O)(=O)c3cccc4c3CCN4)C([NH-])CCCOC12 | 140.4
CN1CSC2(S(=O)(=O)c3cccc4c3CC[N]4)C(N)CCCOC12: CN1CSC2(S(=O)(=O)c3cccc4c3CC[N-]4)C(N)CCCOC12 | 186.1
CN1C[N]C2(NC(=O)CC(CC(F)(F)F)n3cnnn3)CCCC12: CN1C[N-]C2(NC(=O)CC(CC(F)(F)F)n3cnnn3)CCCC12 | 197.8
CN1CNC2(NC(=O)[CH]C(CC(F)(F)F)n3cnnn3)CCCC12: CN1CNC2(NC(=O)[CH-]C(CC(F)(F)F)n3cnnn3)CCCC12 | 290.8
CN1CNC2([N]C(=O)CC(CC(F)(F)F)n3cnnn3)CCCC12: CN1CNC2([N-]C(=O)CC(CC(F)(F)F)n3cnnn3)CCCC12 | 361.3